Calculated conformers (isolated molecules, atoms numbered as in the SMILES, hydrogens last, from a machine-learned potential, ±0.1 kcal/mol):

**COCC(=O)/C=C/CC=O**

conformer	shape	energy above the lowest (kcal/mol)
1	C1-O2-C3-C4 -67°; O2-C3-C4-O5 144°; C3-C4-C6-C7 -2°; C6-C7-C8-C9 -122°; C7-C8-C9-O10 1°	0.00
2	C1-O2-C3-C4 71°; O2-C3-C4-O5 -150°; C3-C4-C6-C7 -168°; C6-C7-C8-C9 -119°; C7-C8-C9-O10 1°	0.09
3	C1-O2-C3-C4 67°; O2-C3-C4-O5 -130°; C3-C4-C6-C7 4°; C6-C7-C8-C9 -126°; C7-C8-C9-O10 -2°	0.12
4	C1-O2-C3-C4 179°; O2-C3-C4-O5 175°; C3-C4-C6-C7 -174°; C6-C7-C8-C9 -127°; C7-C8-C9-O10 -1°	0.15
5	C1-O2-C3-C4 -178°; O2-C3-C4-O5 -177°; C3-C4-C6-C7 179°; C6-C7-C8-C9 -106°; C7-C8-C9-O10 -121°	0.22

**COCC(=O)/C=C\CC=O**

conformer	shape	energy above the lowest (kcal/mol)
1	C1-O2-C3-C4 180°; O2-C3-C4-O5 176°; C3-C4-C6-C7 -178°; C6-C7-C8-C9 179°; C7-C8-C9-O10 0°	0.00
2	C1-O2-C3-C4 -71°; O2-C3-C4-O5 149°; C3-C4-C6-C7 165°; C6-C7-C8-C9 -65°; C7-C8-C9-O10 -1°	0.19
3	C1-O2-C3-C4 -179°; O2-C3-C4-O5 -172°; C3-C4-C6-C7 -163°; C6-C7-C8-C9 -86°; C7-C8-C9-O10 -119°	0.49
4	C1-O2-C3-C4 73°; O2-C3-C4-O5 -152°; C3-C4-C6-C7 -164°; C6-C7-C8-C9 -86°; C7-C8-C9-O10 -120°	0.56

**COCC(=O)/C=C/CCO**

conformer	shape	energy above the lowest (kcal/mol)
1	C1-O2-C3-C4 178°; O2-C3-C4-O5 178°; C3-C4-C6-C7 -177°; C6-C7-C8-C9 106°; C7-C8-C9-O10 -65°	0.00
2	C1-O2-C3-C4 73°; O2-C3-C4-O5 -154°; C3-C4-C6-C7 178°; C6-C7-C8-C9 -108°; C7-C8-C9-O10 65°	0.13
3	C1-O2-C3-C4 -67°; O2-C3-C4-O5 131°; C3-C4-C6-C7 -9°; C6-C7-C8-C9 -110°; C7-C8-C9-O10 64°	0.37
4	C1-O2-C3-C4 67°; O2-C3-C4-O5 -136°; C3-C4-C6-C7 5°; C6-C7-C8-C9 -107°; C7-C8-C9-O10 66°	0.56
5	C1-O2-C3-C4 -75°; O2-C3-C4-O5 1°; C3-C4-C6-C7 175°; C6-C7-C8-C9 -108°; C7-C8-C9-O10 65°	0.75

**COCC(=O)/C=C\CCO**

conformer	shape	energy above the lowest (kcal/mol)
1	C1-O2-C3-C4 74°; O2-C3-C4-O5 -155°; C3-C4-C6-C7 -157°; C6-C7-C8-C9 -97°; C7-C8-C9-O10 59°; hydrogen bond O10-H···O5 1.96 Å	0.00
2	C1-O2-C3-C4 -180°; O2-C3-C4-O5 -173°; C3-C4-C6-C7 -156°; C6-C7-C8-C9 -97°; C7-C8-C9-O10 59°; hydrogen bond O10-H···O5 1.95 Å	0.13
3	C1-O2-C3-C4 67°; O2-C3-C4-O5 -140°; C3-C4-C6-C7 33°; C6-C7-C8-C9 -124°; C7-C8-C9-O10 60°; hydrogen bond O10-H···O2 1.91 Å	1.85
4	C1-O2-C3-C4 72°; O2-C3-C4-O5 -154°; C3-C4-C6-C7 -165°; C6-C7-C8-C9 -93°; C7-C8-C9-O10 -62°	2.20

**COCC(=O)/C=C\CCl**

conformer	shape	energy above the lowest (kcal/mol)
1	C1-O2-C3-C4 73°; O2-C3-C4-O5 -154°; C3-C4-C6-C7 -165°; C6-C7-C8-Cl9 147°	0.00
2	C1-O2-C3-C4 -179°; O2-C3-C4-O5 179°; C3-C4-C6-C7 162°; C6-C7-C8-Cl9 -146°	0.05
3	C1-O2-C3-C4 -75°; O2-C3-C4-O5 3°; C3-C4-C6-C7 172°; C6-C7-C8-Cl9 -167°	0.77
4	C1-O2-C3-C4 -75°; O2-C3-C4-O5 1°; C3-C4-C6-C7 -163°; C6-C7-C8-Cl9 142°	0.78

**COC/C=C\C(=O)CC(C)(C)C**

conformer	shape	energy above the lowest (kcal/mol)
1	C1-O2-C3-C4 -179°; O2-C3-C4-C5 179°; C4-C5-C6-O7 1°; C5-C6-C8-C9 92°; C6-C8-C9-C10 -61°	0.00
2	C1-O2-C3-C4 179°; O2-C3-C4-C5 -180°; C4-C5-C6-O7 1°; C5-C6-C8-C9 -95°; C6-C8-C9-C10 -63°	0.00
3	C1-O2-C3-C4 74°; O2-C3-C4-C5 -155°; C4-C5-C6-O7 -18°; C5-C6-C8-C9 -87°; C6-C8-C9-C10 -57°	1.25